## Calculated bond dissociation enthalpies (isolated molecules, 298.15 K, machine-learned potential, ±0.6 kcal/mol)

### CC(=O)NCC(=S)OCc1ccc(C)cc1

| bond | radicals formed | bond dissociation enthalpy (kcal/mol) |
| --- | --- | --- |
| C-O | CC(=O)NCC([O])=S + [CH2]c1ccc(C)cc1 | 52.4 |
| C-H | CC(=O)N[CH]C(=S)OCc1ccc(C)cc1 + [H] | 77.9 |
| C-C | [CH2]NC(C)=O + Cc1ccc(CO[C]=S)cc1 | 83.3 |
| C-N | CC([NH])=O + [CH2]C(=S)OCc1ccc(C)cc1 | 85.8 |
| C-H | CC(=O)NCC(=S)O[CH]c1ccc(C)cc1 + [H] | 87.4 |
| C-C | [CH3] + Cc1ccc(COC(=S)CN[C]=O)cc1 | 89.1 |
| C-H | [CH2]c1ccc(COC(=S)CNC(C)=O)cc1 + [H] | 89.6 |
| C-N | C[C]=O + Cc1ccc(COC(=S)C[NH])cc1 | 96.4 |
| C-O | CC(=O)NC[C]=S + Cc1ccc(C[O])cc1 | 96.9 |
| C-H | [CH2]C(=O)NCC(=S)OCc1ccc(C)cc1 + [H] | 99.0 |
| C-C | [CH2]OC(=S)CNC(C)=O + Cc1cc[c]cc1 | 102.6 |
| C-C | CC(=O)NCC(=S)OCc1cc[c]cc1 + [CH3] | 103.7 |
| N-H | CC(=O)[N]CC(=S)OCc1ccc(C)cc1 + [H] | 108.2 |
| C-H | CC(=O)NCC(=S)OCc1c[c]c(C)cc1 + [H] | 112.8 |
| C-H | CC(=O)NCC(=S)OCc1[c]cc(C)cc1 + [H] | 112.9 |

### CC(=O)NCOC(=S)CC=O

| bond | radicals formed | bond dissociation enthalpy (kcal/mol) |
| --- | --- | --- |
| C-O | [CH2]NC(C)=O + [O]C(=S)CC=O | 62.5 |
| C-C | [CH2]C(=S)OCNC(C)=O + [CH]=O | 71.1 |
| C-C | CC(=O)NCO[C]=S + [CH2]C=O | 80.9 |
| C-C | [CH3] + O=[C]NCOC(=S)CC=O | 90.0 |
| C-H | CC(=O)NCOC(=S)C[C]=O + [H] | 90.3 |
| C-H | CC(=O)NCOC(=S)[CH]C=O + [H] | 90.4 |
| C-O | CC(=O)NC[O] + O=CC[C]=S | 95.6 |
| C-N | C[C]=O + [NH]COC(=S)CC=O | 97.6 |
| C-H | [CH2]C(=O)NCOC(=S)CC=O + [H] | 98.4 |
| C-H | CC(=O)N[CH]OC(=S)CC=O + [H] | 98.8 |
| C-N | CC([NH])=O + [CH2]OC(=S)CC=O | 98.9 |
| N-H | CC(=O)[N]COC(=S)CC=O + [H] | 110.1 |

### CC(=O)OCOC(=S)CC1CCC1

| bond | radicals formed | bond dissociation enthalpy (kcal/mol) |
| --- | --- | --- |
| C-O | [CH2]OC(C)=O + [O]C(=S)CC1CCC1 | 65.0 |
| C-C | [CH2]C(=S)OCOC(C)=O + [CH]1CCC1 | 80.0 |
| C-H | CC(=O)OCOC(=S)[CH]C1CCC1 + [H] | 86.4 |
| C-O | CC([O])=O + [CH2]OC(=S)CC1CCC1 | 89.1 |
| C-C | CC(=O)OCO[C]=S + [CH2]C1CCC1 | 90.1 |
| C-O | CC(=O)OC[O] + S=[C]CC1CCC1 | 91.7 |
| C-C | [CH3] + O=[C]OCOC(=S)CC1CCC1 | 95.6 |
| C-O | C[C]=O + [O]COC(=S)CC1CCC1 | 96.3 |
| C-H | [CH2]C(=O)OCOC(=S)CC1CCC1 + [H] | 98.1 |
| C-H | CC(=O)OCOC(=S)C[C]1CCC1 + [H] | 98.7 |
| C-H | CC(=O)OCOC(=S)CC1C[CH]C1 + [H] | 100.0 |
| C-H | CC(=O)O[CH]OC(=S)CC1CCC1 + [H] | 100.4 |
| C-H | CC(=O)OCOC(=S)CC1[CH]CC1 + [H] | 100.5 |